# Electron affinities of radicals, calculated (gas phase, 298.15 K, ±2 kJ/mol)

radical: anion | electron affinity (kJ/mol)
- N#C[CH]C1NC1OC(F)(F)F: N#C[CH-]C1NC1OC(F)(F)F | 210.7
- [CH2]C(=O)NC1CCCC(S)C1: [CH2-]C(=O)NC1CCCC(S)C1 | 163.4
- CC(=O)[N]C1CCCC(S)C1: CC(=O)[N-]C1CCCC(S)C1 | 281.8
- CC(=O)NC1CCCC([S])C1: CC(=O)NC1CCCC([S-])C1 | 232.3
- CN(C)COC(=O)[C](N)Cl: CN(C)COC(=O)[C-](N)Cl | 140.9
- C=CCC(C=C)OC(=O)[CH]SC: C=CCC(C=C)OC(=O)[CH-]SC | 181.8
- [CH2]C(=O)OC=NC(=O)CF: [CH2-]C(=O)OC=NC(=O)CF | 289.7
- CC(=O)OC=NC(=O)[CH]F: CC(=O)OC=NC(=O)[CH-]F | 217.2
- [CH2]S(=O)(=O)c1cccc2cc(C(=O)OC)[nH]c12: [CH2-]S(=O)(=O)c1cccc2cc(C(=O)OC)[nH]c12 | 253.3
- COC(=O)C1=Cc2cccc(S(C)(=O)=O)c2[N]1: COC(=O)c1cc2cccc(S(C)(=O)=O)c2[n-]1 | 337.7
- COC(CCF)=N[CH]S(C)(=O)=O: COC(CCF)=N[CH-]S(C)(=O)=O | 189.5
- [CH2]S(=O)(=O)CN=C(CCF)OC: [CH2-]S(=O)(=O)CN=C(CCF)OC | 239.1
- COC(=O)[CH]S(=O)(=O)NCSC: COC(=O)[CH-]S(=O)(=O)NCSC | 313.5
- COC(=O)CS(=O)(=O)[N]CSC: COC(=O)CS(=O)(=O)[N-]CSC | 334.2